## Isomers (computed, isolated molecules, 298.15 K)

### C10H8FN (±0.01 eV)

isomer                enthalpy above the lowest of these (eV)
N#CC/C=C/c1cccc(F)c1  0.000
N#CC/C=C\c1cccc(F)c1  0.083

### C14H13F3O (±0.012 eV)

isomer                                    enthalpy above the lowest of these (eV)
FC(F)(F)c1ccc(/C=C(\C2CC2)[C@@H]2CO2)cc1  0.000
FC(F)(F)c1ccc(/C=C(/C2CC2)[C@@H]2CO2)cc1  0.013

### C5H7FO2S (±0.018 eV)

isomer                      enthalpy above the lowest of these (eV)
CSC(=O)CC(=O)CF             0.148
CS[C@@H]1C[C@@H](F)C(=O)O1  0.000

### C6H11BrS (±0.008 eV)

isomer                 enthalpy above the lowest of these (eV)
CS[C@@H]1CCC[C@H]1Br   0.000
CS[C@@H]1CCC[C@@H]1Br  0.075

### C8H16O (±0.018 eV)

isomer                 enthalpy above the lowest of these (eV)
CC(=O)C[C@@H](C)C(C)C  0.025
CC(=O)[C@@H](C)CC(C)C  0.000
C[C@@H](C=O)CC(C)(C)C  0.246

### C15H11N3 (±0.012 eV)

isomer                         enthalpy above the lowest of these (eV)
C(=N/c1ccccc1)/c1ccc2nnccc2c1  0.196
C(=N\c1ccccc1)/c1ccc2nnccc2c1  0.000